Calculated positions (Å), relaxed molecules. Atoms in the order of the SMILES, hydrogens last

## C/C(O)=C\C(=O)CCF

C1: at (2.504, 0.799, -0.692)
C2: at (1.623, 1.116, 0.463)
O3: at (2.224, 1.977, 1.316)
C4: at (0.376, 0.653, 0.691)
C5: at (-0.354, -0.260, -0.188)
O6: at (0.043, -0.640, -1.278)
C7: at (-1.695, -0.724, 0.341)
C8: at (-2.415, -1.608, -0.646)
F9: at (-3.644, -1.972, -0.105)
H10: at (3.542, 0.879, -0.378)
H11: at (2.285, -0.185, -1.088)
H12: at (2.331, 1.520, -1.490)
H13: at (1.619, 2.189, 2.034)
H14: at (-0.134, 0.968, 1.595)
H15: at (-2.308, 0.150, 0.576)
H16: at (-1.541, -1.256, 1.283)
H17: at (-1.857, -2.518, -0.851)
H18: at (-2.601, -1.090, -1.584)

## C=C(C)/C=C\[C@@H]1C[C@H]1C#N

C1: at (1.565, 0.929, -0.926)
C2: at (0.381, 0.950, -1.549)
C3: at (0.273, 0.999, -3.046)
C4: at (-0.898, 0.978, -0.821)
C5: at (-1.234, 0.242, 0.248)
C6: at (-0.393, -0.783, 0.887)
C7: at (-1.010, -1.788, 1.811)
C8: at (-0.158, -0.689, 2.390)
C9: at (1.155, -1.005, 2.884)
N10: at (2.221, -1.264, 3.253)
H11: at (1.641, 0.946, 0.153)
H12: at (2.487, 0.920, -1.490)
H13: at (-0.280, 0.138, -3.424)
H14: at (-0.271, 1.891, -3.361)
H15: at (1.256, 1.013, -3.511)
H16: at (-1.653, 1.642, -1.227)
H17: at (-2.220, 0.384, 0.678)
H18: at (0.466, -1.115, 0.322)
H19: at (-0.600, -2.784, 1.820)
H20: at (-2.072, -1.715, 1.995)
H21: at (-0.659, 0.111, 2.914)

## CO[C@@](O)(Br)CBr

C1: at (1.293, 0.984, -1.218)
O2: at (0.374, 0.948, -0.123)
C3: at (-0.118, -0.268, 0.203)
O4: at (-0.581, -0.918, -0.908)
Br5: at (1.352, -1.404, 1.038)
C6: at (-1.166, -0.023, 1.276)
Br7: at (-2.130, -1.633, 1.728)
H8: at (1.628, 2.012, -1.277)
H9: at (0.799, 0.691, -2.140)
H10: at (2.135, 0.323, -1.016)
H11: at (-0.990, -1.744, -0.623)
H12: at (-1.892, 0.679, 0.881)
H13: at (-0.704, 0.353, 2.181)